Conformers, calculated (isolated molecules, atoms numbered as in the SMILES, hydrogens last, ±0.1 kcal/mol)

**CC/C=C/C=C/C=C\CCl**

conformer	shape	energy above the lowest (kcal/mol)
1	C1-C2-C3-C4 119°; C3-C4-C5-C6 179°; C5-C6-C7-C8 178°; C7-C8-C9-Cl10 115°	0.00
2	C1-C2-C3-C4 0°; C3-C4-C5-C6 180°; C5-C6-C7-C8 178°; C7-C8-C9-Cl10 115°	0.10
3	C1-C2-C3-C4 119°; C3-C4-C5-C6 179°; C5-C6-C7-C8 -38°; C7-C8-C9-Cl10 101°	2.07
4	C1-C2-C3-C4 -121°; C3-C4-C5-C6 178°; C5-C6-C7-C8 -39°; C7-C8-C9-Cl10 101°	2.07
5	C1-C2-C3-C4 0°; C3-C4-C5-C6 -179°; C5-C6-C7-C8 40°; C7-C8-C9-Cl10 134°	2.96

**CC/C=C/C=C\C=C/CCl**

conformer	shape	energy above the lowest (kcal/mol)
1	C1-C2-C3-C4 118°; C3-C4-C5-C6 180°; C5-C6-C7-C8 178°; C7-C8-C9-Cl10 116°	0.00
2	C1-C2-C3-C4 0°; C3-C4-C5-C6 -180°; C5-C6-C7-C8 177°; C7-C8-C9-Cl10 115°	0.05
3	C1-C2-C3-C4 117°; C3-C4-C5-C6 172°; C5-C6-C7-C8 -54°; C7-C8-C9-Cl10 123°	1.16
4	C1-C2-C3-C4 -2°; C3-C4-C5-C6 179°; C5-C6-C7-C8 -58°; C7-C8-C9-Cl10 125°	1.42
5	C1-C2-C3-C4 -115°; C3-C4-C5-C6 175°; C5-C6-C7-C8 -55°; C7-C8-C9-Cl10 123°	1.43

**CC/C=C/C=C\C=C\CCl**

conformer	shape	energy above the lowest (kcal/mol)
1	C1-C2-C3-C4 118°; C3-C4-C5-C6 180°; C5-C6-C7-C8 -179°; C7-C8-C9-Cl10 118°	0.00
2	C1-C2-C3-C4 0°; C3-C4-C5-C6 180°; C5-C6-C7-C8 179°; C7-C8-C9-Cl10 -117°	0.04
3	C1-C2-C3-C4 -1°; C3-C4-C5-C6 -176°; C5-C6-C7-C8 44°; C7-C8-C9-Cl10 115°	2.73
4	C1-C2-C3-C4 -120°; C3-C4-C5-C6 -176°; C5-C6-C7-C8 42°; C7-C8-C9-Cl10 115°	2.83
5	C1-C2-C3-C4 120°; C3-C4-C5-C6 -175°; C5-C6-C7-C8 44°; C7-C8-C9-Cl10 117°	2.84

**CC(=O)O[C@@H](C[Si](C)(C)C)c1ccc(N)cc1**

conformer	shape	energy above the lowest (kcal/mol)
1	C1-C2-O4-C5 -178°; C2-O4-C5-C6 82°; O4-C5-C6-Si7 -179°; C5-C6-Si7-C8 -75°; O4-C5-C11-C12 120°	0.00
2	C1-C2-O4-C5 179°; C2-O4-C5-C6 81°; O4-C5-C6-Si7 -179°; C5-C6-Si7-C8 46°; O4-C5-C11-C12 122°	0.08
3	C1-C2-O4-C5 176°; C2-O4-C5-C6 155°; O4-C5-C6-Si7 -56°; C5-C6-Si7-C8 84°; O4-C5-C11-C12 -63°	0.92
4	C1-C2-O4-C5 -179°; C2-O4-C5-C6 80°; O4-C5-C6-Si7 62°; C5-C6-Si7-C8 -50°; O4-C5-C11-C12 171°	1.42
5	C1-C2-O4-C5 -179°; C2-O4-C5-C6 80°; O4-C5-C6-Si7 62°; C5-C6-Si7-C8 -169°; O4-C5-C11-C12 -12°	1.44

**O=C[C@@]1(O[C@@H]2C[C@H]2O)CS[C@H]2CCC[C@H]21**

conformer	shape	energy above the lowest (kcal/mol)
1	O1-C2-C3-O4 -154°; C2-C3-O4-C5 73°; C3-O4-C5-C6 168°; C6-C7-O8-H21 158°	0.00
2	O1-C2-C3-O4 -147°; C2-C3-O4-C5 83°; C3-O4-C5-C6 -76°; C6-C7-O8-H21 147°	0.14
3	O1-C2-C3-O4 0°; C2-C3-O4-C5 71°; C3-O4-C5-C6 163°; C6-C7-O8-H21 -75°	0.23
4	O1-C2-C3-O4 -151°; C2-C3-O4-C5 161°; C3-O4-C5-C6 153°; C6-C7-O8-H21 125°	0.29
5	O1-C2-C3-O4 -147°; C2-C3-O4-C5 83°; C3-O4-C5-C6 -75°; C6-C7-O8-H21 -73°	0.45

**O=C[C@@]1(O[C@H]2C[C@@H]2O)CS[C@@H]2CCC[C@@H]21**

conformer	shape	energy above the lowest (kcal/mol)
1	O1-C2-C3-O4 103°; C2-C3-O4-C5 -71°; C3-O4-C5-C6 -174°; C6-C7-O8-H21 70°	0.00
2	O1-C2-C3-O4 116°; C2-C3-O4-C5 -67°; C3-O4-C5-C6 89°; C6-C7-O8-H21 -150°	0.05
3	O1-C2-C3-O4 1°; C2-C3-O4-C5 70°; C3-O4-C5-C6 95°; C6-C7-O8-H21 -145°	1.63
4	O1-C2-C3-O4 -103°; C2-C3-O4-C5 62°; C3-O4-C5-C6 -160°; C6-C7-O8-H21 -148°	1.63